## Computed bond lengths and angles (gas phase, atoms numbered as in the SMILES, hydrogens last)

### C=Cc1cc(Br)nc(S(N)(=O)=O)c1

bond	length (Å)
C1=C2	1.335
C2-C3	1.467
C3:C4	1.392
C4:C5	1.394
C5-Br6	1.888
C5:N7	1.316
N7:C8	1.337
C8-S9	1.784
S9-N10	1.625
S9=O11	1.425
S9=O12	1.421
C8:C13	1.378
C13:C3	1.402
C1-H14	1.079
C1-H15	1.081
C2-H16	1.083
C4-H17	1.080
N10-H18	1.010
N10-H19	1.011
C13-H20	1.079

angle	value (degrees)
C1-C2-C3	125.2
C2-C3-C4	119.5
C2-C3-C13	123.0
C4-C3-C13	117.4
C3-C4-C5	118.8
C4-C5-Br6	118.7
C4-C5-N7	124.6
Br6-C5-N7	116.7
C5-N7-C8	115.8
N7-C8-S9	114.9
N7-C8-C13	125.3
S9-C8-C13	119.8
C8-S9-N10	105.6
C8-S9-O11	106.6

### CC(=O)N[C@H](O)C(=O)CCC#N

bond	length (Å)
C1-C2	1.503
C2=O3	1.226
C2-N4	1.353
N4-C5	1.434
C5-O6	1.402
C5-C7	1.522
C7=O8	1.209
C7-C9	1.506
C9-C10	1.524
C10-C11	1.463
C11#N12	1.156
C1-H13	1.087
C1-H14	1.087
C1-H15	1.088
N4-H16	1.006
C5-H17	1.097
O6-H18	0.968
C9-H19	1.091
C9-H20	1.090
C10-H21	1.088
C10-H22	1.088

angle	value (degrees)
C1-C2-O3	122.5
C1-C2-N4	116.8
O3-C2-N4	120.7
C2-N4-C5	119.0
N4-C5-O6	113.1
N4-C5-C7	109.0
O6-C5-C7	107.5
C5-C7-O8	121.0
C5-C7-C9	115.9
O8-C7-C9	123.1
C7-C9-C10	112.1
C9-C10-C11	111.5
C10-C11-N12	177.9

### COc1ccc(C[C@H](F)CF)cc1

bond	length (Å)
C1-O2	1.414
O2-C3	1.359
C3:C4	1.391
C4:C5	1.395
C5:C6	1.389
C6-C7	1.504
C7-C8	1.519
C8-F9	1.391
C8-C10	1.506
C10-F11	1.385
C6:C12	1.399
C12:C13	1.383
C13:C3	1.396
C1-H14	1.085
C1-H15	1.091
C1-H16	1.091
C4-H17	1.079
C5-H18	1.082
C7-H19	1.089
C7-H20	1.090
C8-H21	1.094
C10-H22	1.088
C10-H23	1.089
C12-H24	1.083
C13-H25	1.080

angle	value (degrees)
C1-O2-C3	116.9
O2-C3-C4	124.5
O2-C3-C13	115.8
C4-C3-C13	119.7
C3-C4-C5	119.5
C4-C5-C6	121.6
C5-C6-C7	121.3
C5-C6-C12	118.0
C7-C6-C12	120.7
C6-C7-C8	111.5
C7-C8-F9	108.5
C7-C8-C10	114.0
F9-C8-C10	108.7
C8-C10-F11	110.7

### C[C@H](CC(N)=O)OC(=O)CN

bond	length (Å)
C1-C2	1.508
C2-C3	1.533
C3-C4	1.516
C4-N5	1.358
C4=O6	1.217
C2-O7	1.450
O7-C8	1.336
C8=O9	1.210
C8-C10	1.515
C10-N11	1.444
C1-H12	1.089
C1-H13	1.089
C1-H14	1.088
C2-H15	1.089
C3-H16	1.087
C3-H17	1.088
N5-H18	1.003
N5-H19	1.007
C10-H20	1.090
C10-H21	1.090
N11-H22	1.011
N11-H23	1.011

angle	value (degrees)
C1-C2-C3	112.6
C1-C2-O7	106.8
C3-C2-O7	110.3
C2-C3-C4	110.3
C3-C4-N5	113.7
C3-C4-O6	122.9
N5-C4-O6	123.4
C2-O7-C8	115.4
O7-C8-O9	124.2
O7-C8-C10	111.3
O9-C8-C10	124.5
C8-C10-N11	115.4

### Clc1ccc(Br)s1

bond	length (Å)
Cl1-C2	1.709
C2:C3	1.362
C3:C4	1.425
C4:C5	1.362
C5-Br6	1.866
C5:S7	1.719
S7:C2	1.722
C3-H8	1.078
C4-H9	1.078

angle	value (degrees)
Cl1-C2-C3	127.1
Cl1-C2-S7	120.1
C3-C2-S7	112.8
C2-C3-C4	111.9
C3-C4-C5	112.0
C4-C5-Br6	127.0
C4-C5-S7	112.9
Br6-C5-S7	120.1
C5-S7-C2	90.4

### C#C[C@]1(C=O)CCC[C@H]1[P@](C)CC

bond	length (Å)
C1#C2	1.206
C2-C3	1.460
C3-C4	1.530
C4=O5	1.205
C3-C6	1.539
C6-C7	1.538
C7-C8	1.543
C8-C9	1.536
C9-P10	1.855
P10-C11	1.838
P10-C12	1.843
C12-C13	1.526
C9-C3	1.559
C1-H14	1.062
C4-H15	1.102
C6-H16	1.088
C6-H17	1.089
C7-H18	1.089
C7-H19	1.087
C8-H20	1.088
C8-H21	1.092
C9-H22	1.096
C11-H23	1.089
C11-H24	1.092
C11-H25	1.088
C12-H26	1.090
C12-H27	1.094
C13-H28	1.089
C13-H29	1.090
C13-H30	1.089

angle	value (degrees)
C1-C2-C3	177.8
C2-C3-C4	107.9
C2-C3-C6	112.7
C2-C3-C9	113.8
C4-C3-C6	110.8
C4-C3-C9	109.1
C6-C3-C9	102.4
C3-C4-O5	123.2
C3-C6-C7	105.6
C6-C7-C8	106.1
C7-C8-C9	106.1
C8-C9-P10	111.9
C8-C9-C3	102.3
P10-C9-C3	116.4